# Computed acidities of CCC1CC(S(C)(=O)=O)C(=O)O1 (gas phase, 298.15 K, ±2 kJ/mol)

ion formed: atom; deprotonation enthalpy (kJ/mol)
CCC1C[C-](S(C)(=O)=O)C(=O)O1: C; 1431.2
[CH2-]S(=O)(=O)C1CC(CC)OC1=O: C; 1497.9